# Acidities (calculated, gas phase, 298.15 K, machine-learned potential, ±0.5 kcal/mol)

## CC(=O)Oc1ccncc1CN

ion formed: atom; deprotonation enthalpy (kcal/mol)
- [CH2-]C(=O)Oc1ccncc1CN: C; 353.4
- CC(=O)Oc1ccncc1C[NH-]: N; 378.4

## CS(=O)(=O)CC([SiH3])CO

- CS(=O)(=O)CC([SiH3])C[O-]: O; 355.3
- CS(=O)(=O)[CH-]C([SiH3])CO: C; 355.9
- [CH2-]S(=O)(=O)CC([SiH3])CO: C; 356.1

## Cc1cccc(C(=O)CC(C)C)c1

- Cc1cccc(C(=O)[CH-]C(C)C)c1: C; 359.9